**Computed geometry of O=C(/C=C/[C@@H](O)F)C1CC1, C7H9FO2 (isolated molecules, Å, at the energy minimum)**

19
C7H9FO2
C -2.0206 -0.0458 2.5340
H 1.0552 1.3687 -2.8345
H 0.6910 -1.3807 -1.4861
C -1.0462 0.5258 1.5619
H -0.8464 -1.1669 0.3342
C -0.5565 -0.1420 0.5185
C 2.4338 -0.0398 -1.8640
F -1.5422 0.1908 3.8170
O -2.1658 -1.4004 2.3355
H 3.0584 -0.8819 -2.1163
H -2.9809 0.4740 2.4869
C 1.3245 0.3253 -2.7785
H 2.9014 0.7614 -1.3127
H -2.8863 -1.7128 2.8864
C 0.4195 0.5059 -0.4013
H 1.1731 -0.2617 -3.6704
O 0.7224 1.6797 -0.2884
C 1.0074 -0.3493 -1.4587
H -0.7417 1.5497 1.7365

Rotational constants (GHz): 3.855, 0.519, 0.486